# Calculated isomers (gas phase, 298.15 K)

## C9H10O4 (±0.2 kcal/mol)

| isomer | ΔH relative to the lowest isomer listed (kcal/mol) |
| --- | --- |
| O=C(C[C@H]1CO1)[C@H](O)c1ccco1 | 0.0 |
| O=C(C[C@H]1CO1)[C@@H](O)c1ccco1 | 0.8 |

## C5H9ClO (±0.3 kcal/mol)

| isomer | ΔH relative to the lowest isomer listed (kcal/mol) |
| --- | --- |
| CC(=O)[C@H](C)CCl | 0.0 |
| C[C@H](Cl)CCC=O | 3.5 |
| CCCC(=O)CCl | 4.2 |
| C[C@H]1CO[C@H](Cl)C1 | 5.4 |
| ClC[C@H]1CCCO1 | 9.7 |
| CCO/C=C/CCl | 23.0 |
| OC[C@H]1C[C@@H]1CCl | 24.5 |
| CC[C@H]1O[C@@H]1CCl | 26.5 |
| CC[C@H](Cl)[C@H]1CO1 | 27.6 |
| CO[C@H]1CC[C@@H]1Cl | 28.7 |
| ClCOCC1CC1 | 32.8 |
| CO[C@H]1C[C@@H]1CCl | 35.3 |

## C7H10O3 (±0.2 kcal/mol)

| isomer | ΔH relative to the lowest isomer listed (kcal/mol) |
| --- | --- |
| C=C/C=C(\O)C(=O)CCO | 0.0 |
| C=C/C=C(/O)C(=O)CCO | 4.7 |

## C8H15P (±0.19 kcal/mol)

| isomer | ΔH relative to the lowest isomer listed (kcal/mol) |
| --- | --- |
| CP(C)[C@@H]1[C@H]2CCC[C@H]21 | 0.0 |
| CP(C)[C@H]1[C@H]2CCC[C@H]21 | 3.0 |

## C11H19N5O5 (±0.9 kcal/mol)

| isomer | ΔH relative to the lowest isomer listed (kcal/mol) |
| --- | --- |
| CC(C)N(C(=O)Nc1nnco1)[C@H]1[C@H](CO)[C@H]1OCNO | 0.0 |
| C[C@H]1CCC[C@@H](O[C@H](Oc2nnc([N+](=O)[O-])[nH]2)N(C)C)O1 | 10.8 |

## C16H20N2OS (±0.3 kcal/mol)

| isomer | ΔH relative to the lowest isomer listed (kcal/mol) |
| --- | --- |
| CC[C@H]1c2nc(Cc3cccnc3)sc2CC[C@@H]1CO | 0.0 |
| CC[C@H]1c2nc(Cc3cccnc3)sc2CC[C@H]1CO | 1.3 |